Reaction energies, calculated (gas phase, 298.15 K, from a machine-learned potential, ±0.7 kcal/mol):

reaction: type; reaction enthalpy (kcal/mol); ΔG (kcal/mol)
C#CCC(=O)CCC(=O)O + C (methane) → C#CCC(=O)CCC + O=CO (formic acid): exchange of groups with methane; 11.3; 9.1
O=[N+]([O-])Cc1ccccc1 + ClCl (chlorine) → O=[N+]([O-])Cc1cccc(Cl)c1 + Cl (hydrogen chloride): chlorination of the aromatic ring; -28.7; -28.1
O=S(=O)(NCO)c1ccccc1 + O[N+](=O)[O-] (nitric acid) → O=[N+]([O-])c1cccc(S(=O)(=O)NCO)c1 + O (water): nitration of the aromatic ring with nitric acid; -28.1; -26.5
O=C(NC=Cc1ncccc1C=NO)C1CCCCCC1 + [H][H] (hydrogen) → O=C(NCCc1ncccc1C=NO)C1CCCCCC1: hydrogenation of the C=C bond; -19.8; -11.3
C=CC(C=C)OC=CCOC + [H][H] (hydrogen) → C=CC(C=C)OCCCOC: hydrogenation of the C=C bond; -27.3; -18.8